## Bond lengths and angles, calculated (isolated molecules, atoms numbered as in the SMILES, hydrogens last)

### ClC[C@@H]1O[C@H]1c1ccccc1

bond	length (Å)
Cl1-C2	1.784
C2-C3	1.496
C3-O4	1.426
O4-C5	1.436
C5-C6	1.483
C6:C7	1.393
C7:C8	1.390
C8:C9	1.390
C9:C10	1.392
C10:C11	1.389
C5-C3	1.465
C11:C6	1.394

angle	value (degrees)
Cl1-C2-C3	109.6
C2-C3-O4	114.6
C2-C3-C5	120.9
O4-C3-C5	59.5
C3-O4-C5	61.6
O4-C5-C6	117.1
O4-C5-C3	58.9
C6-C5-C3	121.5
C5-C6-C7	119.5
C5-C6-C11	120.9
C7-C6-C11	119.6
C6-C7-C8	120.3
C7-C8-C9	120.0
C8-C9-C10	119.8

### Clc1ccc([C@@H]2O[C@@H]2Cc2ccccc2)cc1

bond	length (Å)
Cl1-C2	1.732
C2:C3	1.390
C3:C4	1.388
C4:C5	1.395
C5-C6	1.485
C6-O7	1.429
O7-C8	1.430
C8-C9	1.505
C9-C10	1.506
C10:C11	1.395
C11:C12	1.391
C12:C13	1.391
C13:C14	1.391
C14:C15	1.390
C5:C16	1.392
C16:C17	1.391
C17:C2	1.388
C8-C6	1.471
C15:C10	1.395

angle	value (degrees)
Cl1-C2-C3	119.3
Cl1-C2-C17	119.6
C3-C2-C17	121.1
C2-C3-C4	119.0
C3-C4-C5	120.8
C4-C5-C6	119.1
C4-C5-C16	119.2
C6-C5-C16	121.7
C5-C6-O7	117.6
C5-C6-C8	123.0
O7-C6-C8	59.1
C6-O7-C8	61.9
O7-C8-C9	117.5
O7-C8-C6	59.0

### Clc1ccc([C@@H]2O[C@H]2Cc2ccccc2)cc1

bond	length (Å)
Cl1-C2	1.732
C2:C3	1.389
C3:C4	1.388
C4:C5	1.394
C5-C6	1.483
C6-O7	1.431
O7-C8	1.432
C8-C9	1.503
C9-C10	1.507
C10:C11	1.397
C11:C12	1.389
C12:C13	1.392
C13:C14	1.389
C14:C15	1.392
C5:C16	1.393
C16:C17	1.390
C17:C2	1.388
C8-C6	1.468
C15:C10	1.393

angle	value (degrees)
Cl1-C2-C3	119.4
Cl1-C2-C17	119.4
C3-C2-C17	121.2
C2-C3-C4	119.3
C3-C4-C5	120.5
C4-C5-C6	120.7
C4-C5-C16	119.3
C6-C5-C16	120.0
C5-C6-O7	116.7
C5-C6-C8	122.0
O7-C6-C8	59.2
C6-O7-C8	61.7
O7-C8-C9	116.2
O7-C8-C6	59.1